**Enthalpies of isomers (computed, isolated molecules, 298.15 K)**

C5H7NO5S (±0.2 kcal/mol)

isomer,enthalpy above the lowest of these (kcal/mol)
CS(=O)(=O)[C@@H](C=O)/C=C/[N+](=O)[O-],0.0
CS(=O)(=O)[C@@H](C=O)/C=C\[N+](=O)[O-],0.7

C8H18N2 (±0.2 kcal/mol)

isomer,enthalpy above the lowest of these (kcal/mol)
CN[C@@H](C)[C@H]1CCCNC1,0.0
CN[C@@H](C)[C@@H]1CCCNC1,0.1

C16H27N5 (±0.9 kcal/mol)

isomer,enthalpy above the lowest of these (kcal/mol)
CC(C)CN(c1cncnn1)[C@@H]1C[C@@H]2CCCC[C@H]2CN1,0.0
CNc1cc(CCC[C@@H]2CN[C@@H]3C[C@@H]3N[C@@H]2NC)ccn1,15.7

C7H12F2O2 (±0.5 kcal/mol)

isomer,enthalpy above the lowest of these (kcal/mol)
CO[C@@](O)(CC1CC1)C(F)F,29.0
CC(C)[C@@H](O)C(=O)CC(F)F,0.0
O[C@@H](CC1CC1)[C@@H](O)C(F)F,23.8
CC[C@@H](O)CC(=O)CC(F)F,0.1
C=CCCOCOCC(F)F,34.6